Bond dissociation enthalpy by substituent, calculated (isolated molecules, 298.15 K, ±0.6 kcal/mol)

substituent	molecule	product	bond dissociation enthalpy (kcal/mol)
ethynyl	C#CCNS(=O)(=O)c1cccc(OC)c1	C#C[CH2] + COc1cccc(S([NH])(=O)=O)c1	76.2
cyano	COc1cccc(S(=O)(=O)NCC#N)c1	COc1cccc(S([NH])(=O)=O)c1 + [CH2]C#N	78.6
mercapto	COc1cccc(S(=O)(=O)NCS)c1	COc1cccc(S([NH])(=O)=O)c1 + [CH2]S	82.6
amino	COc1cccc(S(=O)(=O)NCN)c1	COc1cccc(S([NH])(=O)=O)c1 + [CH2]N	84.7
acetyl	COc1cccc(S(=O)(=O)NCC(C)=O)c1	COc1cccc(S([NH])(=O)=O)c1 + [CH2]C(C)=O	85.3
carbamoyl	COc1cccc(S(=O)(=O)NCC(N)=O)c1	COc1cccc(S([NH])(=O)=O)c1 + [CH2]C(N)=O	87.4
cyclopropyl	COc1cccc(S(=O)(=O)NCC2CC2)c1	COc1cccc(S([NH])(=O)=O)c1 + [CH2]C1CC1	87.8
chloro	COc1cccc(S(=O)(=O)NCCl)c1	COc1cccc(S([NH])(=O)=O)c1 + [CH2]Cl	88.5
H	CNS(=O)(=O)c1cccc(OC)c1	[CH3] + COc1cccc(S([NH])(=O)=O)c1	88.5
trifluoromethyl	COc1cccc(S(=O)(=O)NCC(F)(F)F)c1	COc1cccc(S([NH])(=O)=O)c1 + [CH2]C(F)(F)F	89.2
methoxy	COCNS(=O)(=O)c1cccc(OC)c1	[CH2]OC + COc1cccc(S([NH])(=O)=O)c1	89.3
methyl	CCNS(=O)(=O)c1cccc(OC)c1	[CH2]C + COc1cccc(S([NH])(=O)=O)c1	89.5
ethyl	CCCNS(=O)(=O)c1cccc(OC)c1	[CH2]CC + COc1cccc(S([NH])(=O)=O)c1	89.9
bromo	COc1cccc(S(=O)(=O)NCBr)c1	COc1cccc(S([NH])(=O)=O)c1 + [CH2]Br	90.0
isopropyl	COc1cccc(S(=O)(=O)NCC(C)C)c1	COc1cccc(S([NH])(=O)=O)c1 + [CH2]C(C)C	90.4
nitro	COc1cccc(S(=O)(=O)NC[N+](=O)[O-])c1	COc1cccc(S([NH])(=O)=O)c1 + [CH2][N+](=O)[O-]	91.1
hydroxymethyl	COc1cccc(S(=O)(=O)NCCO)c1	COc1cccc(S([NH])(=O)=O)c1 + [CH2]CO	91.4
methylsulfonyl	COc1cccc(S(=O)(=O)NCS(C)(=O)=O)c1	COc1cccc(S([NH])(=O)=O)c1 + [CH2]S(C)(=O)=O	91.6
hydroxy	COc1cccc(S(=O)(=O)NCO)c1	COc1cccc(S([NH])(=O)=O)c1 + [CH2]O	92.1
fluoro	COc1cccc(S(=O)(=O)NCF)c1	COc1cccc(S([NH])(=O)=O)c1 + [CH2]F	95.3

substituent	molecule	product	bond dissociation enthalpy (kcal/mol)
phenyl	Nc1ccc2cc(-c3ccccc3)oc2c1	Nc1ccc2[c]c(-c3ccccc3)oc2c1 + [H]	119.6
cyclopropyl	Nc1ccc2cc(C3CC3)oc2c1	Nc1ccc2[c]c(C3CC3)oc2c1 + [H]	119.8
ethyl	CCc1cc2ccc(N)cc2o1	CCc1[c]c2ccc(N)cc2o1 + [H]	119.8
aminomethyl	NCc1cc2ccc(N)cc2o1	NCc1[c]c2ccc(N)cc2o1 + [H]	119.8
methyl	Cc1cc2ccc(N)cc2o1	Cc1[c]c2ccc(N)cc2o1 + [H]	119.9
H	Nc1ccc2ccoc2c1	Nc1ccc2[c]coc2c1 + [H]	119.9
vinyl	C=Cc1cc2ccc(N)cc2o1	C=Cc1[c]c2ccc(N)cc2o1 + [H]	120.0
hydroxymethyl	Nc1ccc2cc(CO)oc2c1	Nc1ccc2[c]c(CO)oc2c1 + [H]	120.0
dimethylamino	CN(C)c1cc2ccc(N)cc2o1	CN(C)c1[c]c2ccc(N)cc2o1 + [H]	120.4
amino	Nc1ccc2cc(N)oc2c1	Nc1ccc2[c]c(N)oc2c1 + [H]	120.6
methoxycarbonyl	COC(=O)c1cc2ccc(N)cc2o1	COC(=O)c1[c]c2ccc(N)cc2o1 + [H]	120.7
carboxy	Nc1ccc2cc(C(=O)O)oc2c1	Nc1ccc2[c]c(C(=O)O)oc2c1 + [H]	120.7
acetyl	CC(=O)c1cc2ccc(N)cc2o1	CC(=O)c1[c]c2ccc(N)cc2o1 + [H]	120.8
cyano	N#Cc1cc2ccc(N)cc2o1	N#Cc1[c]c2ccc(N)cc2o1 + [H]	120.8
carbamoyl	NC(=O)c1cc2ccc(N)cc2o1	NC(=O)c1[c]c2ccc(N)cc2o1 + [H]	121.3
acetamido	CC(=O)Nc1cc2ccc(N)cc2o1	CC(=O)Nc1[c]c2ccc(N)cc2o1 + [H]	121.6
methylsulfonyl	CS(=O)(=O)c1cc2ccc(N)cc2o1	CS(=O)(=O)c1[c]c2ccc(N)cc2o1 + [H]	121.6
hydroxy	Nc1ccc2cc(O)oc2c1	Nc1ccc2[c]c(O)oc2c1 + [H]	121.7
fluoro	Nc1ccc2cc(F)oc2c1	Nc1ccc2[c]c(F)oc2c1 + [H]	121.9
nitro	Nc1ccc2cc([N+](=O)[O-])oc2c1	Nc1ccc2[c]c([N+](=O)[O-])oc2c1 + [H]	121.9

substituent	molecule	product	bond dissociation enthalpy (kcal/mol)
cyclopropyl	c1ccc(C2CC2)nc1	[c]1ccnc(C2CC2)c1 + [H]	110.1
aminomethyl	NCc1ccccn1	NCc1c[c]ccn1 + [H]	111.5
dimethylamino	CN(C)c1ccccn1	CN(C)c1c[c]ccn1 + [H]	111.6
ethyl	CCc1ccccn1	CCc1c[c]ccn1 + [H]	111.7
benzyl	c1ccc(Cc2ccccn2)cc1	[c]1ccnc(Cc2ccccc2)c1 + [H]	111.8
H	c1ccncc1	[c]1ccncc1 + [H]	111.9
phenyl	c1ccc(-c2ccccn2)cc1	[c]1ccnc(-c2ccccc2)c1 + [H]	111.9
vinyl	C=Cc1ccccn1	C=Cc1c[c]ccn1 + [H]	112.0
acetyl	CC(=O)c1ccccn1	CC(=O)c1c[c]ccn1 + [H]	112.1
mercapto	Sc1ccccn1	Sc1c[c]ccn1 + [H]	112.2
hydroxymethyl	OCc1ccccn1	OCc1c[c]ccn1 + [H]	112.3
methoxy	COc1ccccn1	COc1c[c]ccn1 + [H]	112.3
methoxycarbonyl	COC(=O)c1ccccn1	COC(=O)c1c[c]ccn1 + [H]	112.3
acetamido	CC(=O)Nc1ccccn1	CC(=O)Nc1c[c]ccn1 + [H]	112.3
bromo	Brc1ccccn1	Brc1c[c]ccn1 + [H]	112.4
chloro	Clc1ccccn1	Clc1c[c]ccn1 + [H]	112.5
acetoxy	CC(=O)Oc1ccccn1	CC(=O)Oc1c[c]ccn1 + [H]	112.6
trifluoromethyl	FC(F)(F)c1ccccn1	FC(F)(F)c1c[c]ccn1 + [H]	112.7
fluoro	Fc1ccccn1	Fc1c[c]ccn1 + [H]	112.9
cyano	N#Cc1ccccn1	N#Cc1c[c]ccn1 + [H]	112.9